A relaxed molecule: calculated positions (Å); atoms in the order of the SMILES, hydrogens last

atom	x (Å)	y (Å)	z (Å)
C1	-0.815	-3.240	-1.508
C2	-0.850	-1.802	-1.925
O3	-1.583	-1.353	-2.778
C4	0.137	-0.862	-1.219
O5	1.026	-1.331	-0.544
C6	-0.040	0.614	-1.458
C7	0.671	1.423	-0.392
C8	0.078	1.179	0.979
O9	-0.920	0.509	1.132
C10	0.800	1.815	2.154
N11	0.209	1.598	3.454
H12	0.192	-3.634	-1.622
H13	-1.525	-3.807	-2.103
H14	-1.062	-3.313	-0.449
H15	-1.103	0.837	-1.493
H16	0.355	0.835	-2.451
H17	1.733	1.179	-0.355
H18	0.602	2.492	-0.607
H19	1.825	1.435	2.148
H20	0.881	2.888	1.959
H21	0.137	0.603	3.626
H22	-0.745	1.935	3.452

SMILES: CC(=O)C(=O)CCC(=O)CN